Heats of reaction, calculated (isolated molecules, 298.15 K, from a machine-learned potential, ±0.9 kcal/mol)

| reaction | ΔH (kcal/mol) | Gibbs energy of reaction (kcal/mol) |
| --- | --- | --- |
| CP(C)C1C(=O)NC(=O)C1[Si](C)(C)C + chlorine, ClCl -> CP(C)C1C(=O)NC(=O)C1(Cl)[Si](C)(C)C + hydrogen chloride, Cl | -24.3 | -23.2 |
| CP(C)C1C(=O)NC(=O)C1[Si](C)(C)C + chlorine, ClCl -> CP(CCl)C1C(=O)NC(=O)C1[Si](C)(C)C + hydrogen chloride, Cl | -25.4 | -24.8 |
| CN(C)c1cccc(S(=O)(=O)NCO)c1 + chlorine, ClCl -> CN(CCl)c1cccc(S(=O)(=O)NCO)c1 + hydrogen chloride, Cl | -32.8 | -31.8 |
| CN(C)c1cccc(S(=O)(=O)NCO)c1 -> CN(C)c1cccc(S(=O)(=O)NC=O)c1 + hydrogen, [H][H] | 10.7 | 1.5 |
| CN(C)c1cccc(S(=O)(=O)NCO)c1 + chlorine, ClCl -> CN(C)c1ccc(Cl)c(S(=O)(=O)NCO)c1 + hydrogen chloride, Cl | -25.3 | -25.1 |
| CN(C)c1cccc(S(=O)(=O)NCO)c1 + chlorine, ClCl -> CN(C)c1cc(S(=O)(=O)NCO)ccc1Cl + hydrogen chloride, Cl | -26.6 | -25.4 |
| CN(C)c1cccc(S(=O)(=O)NCO)c1 + nitric acid, O[N+](=O)[O-] -> CN(C)c1cc(S(=O)(=O)NCO)ccc1[N+](=O)[O-] + water, O | -17.8 | -16.9 |
| CN(C)c1cccc(S(=O)(=O)NCO)c1 + chlorine, ClCl -> CN(C)c1cccc(S(=O)(=O)NC(O)Cl)c1 + hydrogen chloride, Cl | -28.8 | -28.4 |
| CN(C)c1cccc(S(=O)(=O)NCO)c1 + nitric acid, O[N+](=O)[O-] -> CN(C)c1ccc([N+](=O)[O-])c(S(=O)(=O)NCO)c1 + water, O | -25.2 | -23.8 |